Calculated bond dissociation enthalpy by substituent (isolated molecules, 298.15 K, from a machine-learned potential, ±2 kJ/mol):

substituent	molecule	product	bond dissociation enthalpy (kJ/mol)
carboxymethyl	C#Cc1cccc(CCC(=O)O)c1	C#Cc1[c]c(CCC(=O)O)ccc1 + [H]	475.2
methoxymethyl	C#Cc1cccc(CCOC)c1	C#Cc1[c]c(CCOC)ccc1 + [H]	475.9
H	C#Cc1cccc(C)c1	C#Cc1[c]c(C)ccc1 + [H]	476.0
cyanomethyl	C#Cc1cccc(CCC#N)c1	C#Cc1[c]c(CCC#N)ccc1 + [H]	476.0
allyl	C#Cc1cccc(CCC=C)c1	C#Cc1[c]c(CCC=C)ccc1 + [H]	476.1
hydroxymethyl	C#Cc1cccc(CCO)c1	C#Cc1[c]c(CCO)ccc1 + [H]	476.1
propargyl	C#CCCc1cccc(C#C)c1	C#CCCc1[c]c(C#C)ccc1 + [H]	476.2
phenyl	C#Cc1cccc(Cc2ccccc2)c1	C#Cc1[c]c(Cc2ccccc2)ccc1 + [H]	476.3
fluoromethyl	C#Cc1cccc(CCF)c1	C#Cc1[c]c(CCF)ccc1 + [H]	476.6
chloromethyl	C#Cc1cccc(CCCl)c1	C#Cc1[c]c(CCCl)ccc1 + [H]	476.9
formyl	C#Cc1cccc(CC=O)c1	C#Cc1[c]c(CC=O)ccc1 + [H]	477.0
carboxy	C#Cc1cccc(CC(=O)O)c1	C#Cc1[c]c(CC(=O)O)ccc1 + [H]	477.1

substituent	molecule	product	bond dissociation enthalpy (kJ/mol)
tert-butyl	CC(C)c1c[nH]c2cc(C(C)(C)C)ccc12	CC(C)c1c[nH]c2[c]c(C(C)(C)C)ccc12 + [H]	468.8
dimethylamino	CC(C)c1c[nH]c2cc(N(C)C)ccc12	CC(C)c1c[nH]c2[c]c(N(C)C)ccc12 + [H]	469.6
carbamoyl	CC(C)c1c[nH]c2cc(C(N)=O)ccc12	CC(C)c1c[nH]c2[c]c(C(N)=O)ccc12 + [H]	470.2
hydroxymethyl	CC(C)c1c[nH]c2cc(CO)ccc12	CC(C)c1c[nH]c2[c]c(CO)ccc12 + [H]	471.4
methylthio	CSc1ccc2c(C(C)C)c[nH]c2c1	CSc1[c]c2[nH]cc(C(C)C)c2cc1 + [H]	471.5
isopropyl	CC(C)c1ccc2c(C(C)C)c[nH]c2c1	CC(C)c1[c]c2[nH]cc(C(C)C)c2cc1 + [H]	471.6
acetyl	CC(=O)c1ccc2c(C(C)C)c[nH]c2c1	CC(=O)c1[c]c2[nH]cc(C(C)C)c2cc1 + [H]	472.1
cyclopropyl	CC(C)c1c[nH]c2cc(C3CC3)ccc12	CC(C)c1c[nH]c2[c]c(C3CC3)ccc12 + [H]	473.1
H	CC(C)c1c[nH]c2ccccc12	CC(C)c1c[nH]c2[c]cccc12 + [H]	473.6
ethyl	CCc1ccc2c(C(C)C)c[nH]c2c1	CCc1[c]c2[nH]cc(C(C)C)c2cc1 + [H]	473.8
methyl	Cc1ccc2c(C(C)C)c[nH]c2c1	Cc1[c]c2[nH]cc(C(C)C)c2cc1 + [H]	473.9
vinyl	C=Cc1ccc2c(C(C)C)c[nH]c2c1	C=Cc1[c]c2[nH]cc(C(C)C)c2cc1 + [H]	473.9
phenyl	CC(C)c1c[nH]c2cc(-c3ccccc3)ccc12	CC(C)c1c[nH]c2[c]c(-c3ccccc3)ccc12 + [H]	474.1
aminomethyl	CC(C)c1c[nH]c2cc(CN)ccc12	CC(C)c1c[nH]c2[c]c(CN)ccc12 + [H]	475.2
methoxy	COc1ccc2c(C(C)C)c[nH]c2c1	COc1[c]c2[nH]cc(C(C)C)c2cc1 + [H]	475.4
mercapto	CC(C)c1c[nH]c2cc(S)ccc12	CC(C)c1c[nH]c2[c]c(S)ccc12 + [H]	475.6
acetoxy	CC(=O)Oc1ccc2c(C(C)C)c[nH]c2c1	CC(=O)Oc1[c]c2[nH]cc(C(C)C)c2cc1 + [H]	475.8
methoxycarbonyl	COC(=O)c1ccc2c(C(C)C)c[nH]c2c1	COC(=O)c1[c]c2[nH]cc(C(C)C)c2cc1 + [H]	476.7
carboxy	CC(C)c1c[nH]c2cc(C(=O)O)ccc12	CC(C)c1c[nH]c2[c]c(C(=O)O)ccc12 + [H]	476.9
acetamido	CC(=O)Nc1ccc2c(C(C)C)c[nH]c2c1	CC(=O)Nc1[c]c2[nH]cc(C(C)C)c2cc1 + [H]	477.3
amino	CC(C)c1c[nH]c2cc(N)ccc12	CC(C)c1c[nH]c2[c]c(N)ccc12 + [H]	477.3
hydroxy	CC(C)c1c[nH]c2cc(O)ccc12	CC(C)c1c[nH]c2[c]c(O)ccc12 + [H]	478.8
bromo	CC(C)c1c[nH]c2cc(Br)ccc12	CC(C)c1c[nH]c2[c]c(Br)ccc12 + [H]	479.5
ethynyl	C#Cc1ccc2c(C(C)C)c[nH]c2c1	C#Cc1[c]c2[nH]cc(C(C)C)c2cc1 + [H]	479.6
formyl	CC(C)c1c[nH]c2cc(C=O)ccc12	CC(C)c1c[nH]c2[c]c(C=O)ccc12 + [H]	480.3
trifluoromethyl	CC(C)c1c[nH]c2cc(C(F)(F)F)ccc12	CC(C)c1c[nH]c2[c]c(C(F)(F)F)ccc12 + [H]	480.5
cyano	CC(C)c1c[nH]c2cc(C#N)ccc12	CC(C)c1c[nH]c2[c]c(C#N)ccc12 + [H]	481.3
chloro	CC(C)c1c[nH]c2cc(Cl)ccc12	CC(C)c1c[nH]c2[c]c(Cl)ccc12 + [H]	481.5
methylsulfonyl	CC(C)c1c[nH]c2cc(S(C)(=O)=O)ccc12	CC(C)c1c[nH]c2[c]c(S(C)(=O)=O)ccc12 + [H]	482.8
fluoro	CC(C)c1c[nH]c2cc(F)ccc12	CC(C)c1c[nH]c2[c]c(F)ccc12 + [H]	485.3
nitro	CC(C)c1c[nH]c2cc([N+](=O)[O-])ccc12	CC(C)c1c[nH]c2[c]c([N+](=O)[O-])ccc12 + [H]	486.0